# Proton affinity by substituent (computed, gas phase, 298.15 K, from a machine-learned potential, ±2 kJ/mol)

substituent,molecule,product,proton affinity (kJ/mol)
fluoro,COC(CF)OC,COC(CF)[OH+]C,808.2
chloro,COC(CCl)OC,COC(CCl)[OH+]C,819.7
ethynyl,C#CCC(OC)OC,C#CCC(OC)[OH+]C,829.9
vinyl,C=CCC(OC)OC,C=CCC(OC)[OH+]C,838.5
isopropyl,COC(CC(C)C)OC,COC(CC(C)C)[OH+]C,839.0
phenoxy,COC(COc1ccccc1)OC,COC(COc1ccccc1)[OH+]C,842.7
4-aminophenyl,COC(Cc1ccc(N)cc1)OC,COC(Cc1ccc(N)cc1)[OH+]C,869.5
hydroxymethyl,COC(CCO)OC,COC(CCO)[OH+]C,879.9